Enthalpies of isomers of C8H5N5O2S (calculated, gas phase, 298.15 K, machine-learned potential, ±0.7 kcal/mol)

isomer	enthalpy above the lowest of these (kcal/mol)
N#Cc1ccc2nnncc2c1S(N)(=O)=O	0.0
O=[N+]([O-])c1nsc(/C=N/c2ccncc2)n1	28.6
CC(=O)N(C#Cc1nnno1)c1cncs1	39.5